**Conformers (computed, isolated molecules, atoms numbered as in the SMILES, hydrogens last, ±0.4 kJ/mol)**

**CO[C@H]1C[C@H]1[SiH3]**

| conformer | shape | energy above the lowest (kJ/mol) |
| --- | --- | --- |
| 1 | C1-O2-C3-C4 81° | 0.00 |
| 2 | C1-O2-C3-C4 -160° | 1.09 |

16
CO[C@H]1C[C@H]1[SiH3] conformer 1, 0.00 kJ/mol
C -1.5635 -1.3168 1.1516
O -0.2549 -0.8857 0.8352
C -0.0918 -0.7022 -0.5354
C -0.5822 0.5673 -1.1502
C 0.9114 0.3262 -0.9380
Si 1.8090 1.2915 0.3684
H -1.7870 -2.2722 0.6697
H -2.3055 -0.5799 0.8349
H -1.6086 -1.4394 2.2294
H -0.1599 -1.6149 -1.1187
H -1.0586 1.2738 -0.4850
H -0.9677 0.5430 -2.1584
H 1.4745 0.0916 -1.8326
H 2.7644 0.4440 1.1073
H 2.5695 2.3760 -0.2887
H 0.8510 1.8976 1.3107

16
CO[C@H]1C[C@H]1[SiH3] conformer 2, 1.09 kJ/mol
C 1.4168 -0.4329 -1.5946
O 0.0306 -0.5507 -1.3364
C -0.4811 0.6045 -0.7553
C -1.7637 0.4648 -0.0350
C -0.4774 0.7334 0.7494
Si 0.1867 -0.6130 1.8348
H 1.7424 -1.3778 -2.0187
H 1.6134 0.3710 -2.3092
H 1.9752 -0.2331 -0.6768
H -0.3060 1.5075 -1.3318
H -2.4916 1.2573 -0.1155
H -2.1677 -0.5360 0.0211
H -0.3703 1.7449 1.1226
H 1.6651 -0.6354 1.8303
H -0.3153 -1.9259 1.3907
H -0.2571 -0.3787 3.2243

**CO[C@H]1C[C@H]1c1ccc(F)cc1**

| conformer | shape | energy above the lowest (kJ/mol) |
| --- | --- | --- |
| 1 | C1-O2-C3-C4 -153°; C4-C5-C6-C7 24° | 0.00 |
| 2 | C1-O2-C3-C4 82°; C4-C5-C6-C7 -53° | 7.01 |